## Isomers (calculated, gas phase, 298.15 K)

### C7H11N3O (±0.2 kcal/mol)

| isomer | enthalpy above the lowest of these (kcal/mol) |
| --- | --- |
| CN/C=C\c1nc(O)[nH]c1C | 0.0 |
| CN/C=C/c1nc(O)[nH]c1C | 1.7 |

### C11H8N4O3S (±0.3 kcal/mol)

| isomer | enthalpy above the lowest of these (kcal/mol) |
| --- | --- |
| O=S(=O)(C#Cc1c[nH]nn1)c1cccc(/C=N/O)c1 | 0.0 |
| O=S(=O)(C#Cc1c[nH]nn1)c1cccc(/C=N\O)c1 | 2.2 |

### C9H12OS (±0.2 kcal/mol)

| isomer | enthalpy above the lowest of these (kcal/mol) |
| --- | --- |
| C[S@](=O)C1=C[C@@H]2C=CC[C@H]1C2 | 0.0 |
| C[S@](=O)C1=C[C@H]2C=CC[C@@H]1C2 | 0.0 |

### C8H20N2O2S (±0.6 kcal/mol)

| isomer | enthalpy above the lowest of these (kcal/mol) |
| --- | --- |
| CN(C)CNS(=O)(=O)CC(C)(C)C | 0.0 |
| CN(C)CS(=O)(=O)NCC(C)(C)C | 1.6 |

### C8H16N2O (±0.5 kcal/mol)

| isomer | enthalpy above the lowest of these (kcal/mol) |
| --- | --- |
| CC(C)(C)C/N=C/CC(N)=O | 0.0 |
| CCCNC(=O)NCC1CC1 | 13.7 |
| CC(C)(C)C[C@H](O)CC=[N+]=[N-] | 45.5 |
| O/N=C\[C@H]1CCCCCCN1 | 56.1 |

### C11H16N2O2 (±0.2 kcal/mol)

| isomer | enthalpy above the lowest of these (kcal/mol) |
| --- | --- |
| CO[C@H]1Oc2nc[nH]c2[C@@H]2CCCC[C@@H]12 | 0.0 |
| CO[C@H]1Oc2nc[nH]c2[C@@H]2CCCC[C@H]12 | 0.1 |
| CO[C@H]1Oc2nc[nH]c2[C@H]2CCCC[C@H]12 | 1.8 |
| CO[C@H]1Oc2nc[nH]c2[C@H]2CCCC[C@@H]12 | 2.0 |

### C12H15NO3 (±0.7 kcal/mol)

| isomer | enthalpy above the lowest of these (kcal/mol) |
| --- | --- |
| O=C(O)N1CCO[C@H](Cc2ccccc2)C1 | 0.0 |
| CC(=O)COC(=O)[C@H](N)Cc1ccccc1 | 7.6 |
| O=C(O)[C@H]1CN(Cc2ccccc2)CCO1 | 15.4 |
| CC(=O)O[C@H]1CN(c2ccccc2)CCO1 | 17.0 |
| COC(=O)[C@H]1CN(c2ccccc2)CCO1 | 26.3 |

### C16H18O2 (±0.3 kcal/mol)

| isomer | enthalpy above the lowest of these (kcal/mol) |
| --- | --- |
| Cc1ccc(C[C@H](O)[C@H](O)c2ccccc2)cc1 | 0.0 |
| Cc1ccc(C[C@H](O)[C@@H](O)c2ccccc2)cc1 | 0.7 |